# Tautomers (calculated, gas phase, 298.15 K, ±3 kJ/mol)

tautomer A	tautomer B	ΔH (A to B) (kJ/mol)	ΔG (A to B) (kJ/mol)	B at equilibrium (%)
NC(Cl)C(=O)NCc1ccc(C(F)(F)F)cc1	N=C(Cl)C(O)NCc1ccc(C(F)(F)F)cc1	87	88	<1
NC(Cl)C(=O)NCc1ccc(C(F)(F)F)cc1	NC(Cl)C(O)=NCc1ccc(C(F)(F)F)cc1	63	64	<1
NC(Cl)C(=O)NCc1ccc(C(F)(F)F)cc1	NC(Cl)=C(O)NCc1ccc(C(F)(F)F)cc1	94	95	<1
CC(=O)C=CN(C(=O)n1ncnn1)c1sncc1F	C=C(O)C=CN(C(=O)n1ncnn1)c1sncc1F	52	54	<1